## Calculated isomers (isolated molecules, 298.15 K)

### C10H14N2O2S2 (±0.011 eV)

isomer: relative enthalpy (eV)
CS[C@@H]1O[C@H](Oc2ccnnc2)CCCS1: 0.041
CS[C@@H]1O[C@@H](Oc2ccnnc2)CCCS1: 0.000

### C18H17BrN4 (±0.014 eV)

CCN(C)c1cc(Br)ccc1/C=N\c1cccc2cncnc12: 0.101
CCN(C)c1cc(Br)ccc1/C=N/c1cccc2cncnc12: 0.000

### C14H13ClO2 (±0.03 eV)

COC(=O)/C=C/C=C/C=C/c1ccc(Cl)cc1: 0.348
O=CC[C@@H](Cc1ccc(Cl)cc1)c1ccco1: 0.191
Clc1ccc(COCOc2ccccc2)cc1: 0.078
COC(=O)[C@H]1C=C[C@@H](c2ccc(Cl)cc2)C=C1: 0.059
O=C(O)C/C=C/C=C/C=C/c1ccc(Cl)cc1: 0.000

### C14H20O2Si (±0.012 eV)

Cc1ccc(COC(=O)/C=C\[Si](C)(C)C)cc1: 0.020
Cc1ccc(COC(=O)/C=C/[Si](C)(C)C)cc1: 0.000

### C5H8F2O2 (±0.018 eV)

COC[C@@H]1O[C@H]1C(F)F: 2.621
CC(=O)O[C@@H](F)CCF: 0.479
O=C(O)CCCC(F)F: 0.000

### C12H15NO (±0.01 eV)

N[C@@H]1C[C@@H](c2ccccc2)CCC1=O: 0.172
N[C@@H]1C[C@H](c2ccccc2)CCC1=O: 0.000

### C10H10BClO2 (±0.03 eV)

C=C(/C=C/B(O)O)c1ccc(Cl)cc1: 0.107
OB(O)/C=C/C=C/c1ccc(Cl)cc1: 0.000

### C14H17NO3 (±0.012 eV)

CC(=O)[C@@H]1CCC[C@@H]1NC(=O)c1ccc(O)cc1: 0.016
CC(=O)[C@@H]1CCC[C@H]1NC(=O)c1ccc(O)cc1: 0.000